Relaxed molecules, computed positions (Å). Atoms in the order of the SMILES, hydrogens last

C=C[C@@H](S/C=C\S)C(F)F:

18
C=C[C@@H](S/C=C\S)C(F)F
C 1.234 -1.456 -1.637
C 0.047 -0.868 -1.495
C -0.604 -0.673 -0.167
S -0.719 1.103 0.264
C 0.975 1.400 0.573
C 1.425 2.196 1.551
S 0.504 3.032 2.774
C -2.014 -1.228 -0.114
F -2.788 -0.650 -1.067
F -1.985 -2.558 -0.371
H 1.773 -1.848 -0.785
H 1.689 -1.568 -2.610
H -0.487 -0.477 -2.351
H -0.035 -1.167 0.621
H 1.674 0.952 -0.121
H 2.488 2.380 1.629
H -0.683 2.498 2.451
H -2.492 -1.072 0.852

O=C=NCCCO:

14
O=C=NCCCO
O 3.217 2.169 0.112
C 2.251 1.558 -0.147
N 1.190 1.049 -0.389
C 0.727 -0.266 -0.793
C -0.787 -0.330 -0.716
C -1.304 -0.158 0.694
O -0.791 -1.234 1.470
H 1.057 -0.459 -1.813
H 1.159 -1.020 -0.138
H -1.111 -1.299 -1.097
H -1.217 0.445 -1.352
H -0.970 0.802 1.097
H -2.396 -0.172 0.690
H -1.025 -1.089 2.387